**Geometry, computed (isolated molecules, Å, at the energy minimum)**

CC(=O)N/C=C/[C@H]1C[C@H]1N(C)C, C9H16N2O:

28
CC(=O)N/C=C/[C@H]1C[C@H]1N(C)C
C 3.815 -0.064 1.081
C -1.241 -0.097 -2.372
H 3.909 -1.734 2.478
H 2.192 -1.312 1.144
H -1.353 1.050 1.285
H -2.967 1.710 0.946
H 5.046 -0.402 2.776
C -2.383 0.784 1.052
H 0.059 -1.003 -0.035
C -0.328 0.646 -1.417
H -1.338 0.275 -3.380
C -3.770 -0.424 -0.479
H -1.271 -1.171 -2.261
C 1.742 0.256 -0.138
H -2.795 0.213 1.882
O 4.316 0.955 0.646
H -4.429 0.440 -0.654
H 0.128 1.548 -1.803
H -2.305 1.642 -1.507
H 5.326 -1.510 1.439
N -2.411 -0.023 -0.157
C 0.502 -0.113 -0.468
C -1.826 0.696 -1.248
C 4.555 -0.995 2.009
H -3.765 -1.039 -1.376
H -4.182 -1.007 0.343
H 2.224 1.138 -0.533
N 2.549 -0.461 0.749

Rotational constants (GHz): 2.181, 0.334, 0.313

CC(=O)N/C=C\[C@H]1C[C@@H]1N(C)C, C9H16N2O:

28
CC(=O)N/C=C\[C@H]1C[C@@H]1N(C)C
H 0.381 -0.634 1.205
C 2.326 2.053 -1.816
H 1.550 2.389 -1.130
C -1.192 1.539 0.615
N -1.538 0.337 1.347
H -1.861 2.349 0.900
H -0.036 -3.200 -1.317
C 0.018 -2.141 -1.107
H -0.570 -2.921 1.450
N 1.226 -0.093 -1.508
C -1.242 -2.135 1.141
H -1.771 -0.335 3.307
H -2.201 1.361 3.041
O 3.108 0.008 -2.772
H -1.312 1.366 -0.455
H 0.579 0.425 -0.941
H 1.774 -1.933 -2.283
C 2.279 0.570 -2.086
H 3.303 2.299 -1.407
C -1.035 -1.556 -0.238
C -1.493 0.575 2.780
H 2.220 2.579 -2.762
H -0.493 0.882 3.121
H -1.947 -1.233 -0.727
C -0.683 -0.756 0.989
H -2.257 -2.204 1.503
C 1.027 -1.462 -1.663
H -0.158 1.871 0.814

Rotational constants (GHz): 1.420, 0.537, 0.414

COC(=O)c1cocc1C#N, C7H5NO3:

16
COC(=O)c1cocc1C#N
O 2.211 -0.356 0.330
C 0.071 -0.565 -0.657
H 2.174 1.922 1.636
H 1.785 0.596 2.746
O 0.479 0.827 1.150
C 1.368 1.385 2.127
C 0.372 -1.462 -1.629
H -2.711 -1.171 -2.326
H 1.290 -1.948 -1.898
C -1.754 -1.048 -1.854
N -2.864 1.276 0.559
H 0.757 2.058 2.717
O -0.725 -1.762 -2.362
C 1.048 -0.039 0.309
C -2.165 0.578 -0.043
C -1.336 -0.291 -0.805

Rotational constants (GHz): 1.593, 1.019, 0.624